**Conformers, computed (isolated molecules, atoms numbered as in the SMILES, hydrogens last, machine-learned potential, ±0.4 kJ/mol)**

C#CC/C=C/C=C/C#N

conformer: shape, ΔE (kJ/mol)
1: C2-C3-C4-C5 0°; C4-C5-C6-C7 -180°, 0.0
2: C2-C3-C4-C5 -124°; C4-C5-C6-C7 -180°, 3.9
3: C2-C3-C4-C5 1°; C4-C5-C6-C7 33°, 13.4
4: C2-C3-C4-C5 124°; C4-C5-C6-C7 33°, 16.6
5: C2-C3-C4-C5 124°; C4-C5-C6-C7 -31°, 16.9

C#CC/C=C\C=C/C#N

1: C2-C3-C4-C5 121°; C4-C5-C6-C7 180°, 0.0
2: C2-C3-C4-C5 -136°; C4-C5-C6-C7 -49°, 9.6
3: C2-C3-C4-C5 130°; C4-C5-C6-C7 -55°, 18.3

C#CC/C=C\C=C\C#N

1: C2-C3-C4-C5 -125°; C4-C5-C6-C7 -179°, 0.0
2: C2-C3-C4-C5 97°; C4-C5-C6-C7 -38°, 9.0
3: C2-C3-C4-C5 142°; C4-C5-C6-C7 38°, 12.6